Calculated conformers (gas phase, atoms numbered as in the SMILES, hydrogens last, ±0.1 kcal/mol)

NC[C@@H]1C[C@@H](F)[C@@H]2CCSC[C@H]2S1

conformer: shape, energy above the lowest (kcal/mol)
- 1: H14-N1-C2-C3 66°; N1-C2-C3-C4 53°, 0.00
- 2: H14-N1-C2-C3 53°; N1-C2-C3-C4 177°, 0.24
- 3: H14-N1-C2-C3 61°; N1-C2-C3-C4 -70°, 0.70
- 4: H14-N1-C2-C3 -68°; N1-C2-C3-C4 -177°, 0.75
- 5: H14-N1-C2-C3 77°; N1-C2-C3-C4 -69°, 1.20

CC(=O)N/C=C/C=C\c1ccc(N)cc1

- 1: C1-C2-N4-C5 -177°; C2-N4-C5-C6 180°; C5-C6-C7-C8 -176°; C7-C8-C9-C10 40°; C11-C12-N13-H26 -157°, 0.00
- 2: C1-C2-N4-C5 178°; C2-N4-C5-C6 -178°; C5-C6-C7-C8 177°; C7-C8-C9-C10 -40°; C11-C12-N13-H26 158°, 0.06
- 3: C1-C2-N4-C5 0°; C2-N4-C5-C6 179°; C5-C6-C7-C8 -176°; C7-C8-C9-C10 -143°; C11-C12-N13-H26 -156°, 1.13
- 4: C1-C2-N4-C5 0°; C2-N4-C5-C6 -178°; C5-C6-C7-C8 177°; C7-C8-C9-C10 142°; C11-C12-N13-H26 -157°, 1.16
- 5: C1-C2-N4-C5 -178°; C2-N4-C5-C6 6°; C5-C6-C7-C8 175°; C7-C8-C9-C10 148°; C11-C12-N13-H26 -27°, 1.84

C=CC[C@@H]1CC[C@H](C#N)C1

- 1: C1-C2-C3-C4 -117°; C2-C3-C4-C5 -179°, 0.00
- 2: C1-C2-C3-C4 117°; C2-C3-C4-C5 -65°, 0.03
- 3: C1-C2-C3-C4 -116°; C2-C3-C4-C5 -64°, 0.26
- 4: C1-C2-C3-C4 115°; C2-C3-C4-C5 180°, 0.28
- 5: C1-C2-C3-C4 114°; C2-C3-C4-C5 58°, 0.84

COC(=O)CS[C@@H](Nc1cscn1)c1cnsn1

- 1: C1-O2-C3-O4 3°; O2-C3-C5-S6 93°; C3-C5-S6-C7 82°; C5-S6-C7-N8 -70°; S6-C7-N8-C9 -64°; hydrogen bond N8-H···O4 2.05 Å, 0.00
- 2: C1-O2-C3-O4 0°; O2-C3-C5-S6 -2°; C3-C5-S6-C7 -88°; C5-S6-C7-N8 -53°; S6-C7-N8-C9 -79°, 1.24
- 3: C1-O2-C3-O4 5°; O2-C3-C5-S6 139°; C3-C5-S6-C7 -71°; C5-S6-C7-N8 55°; S6-C7-N8-C9 -170°, 1.80
- 4: C1-O2-C3-O4 1°; O2-C3-C5-S6 159°; C3-C5-S6-C7 -80°; C5-S6-C7-N8 -66°; S6-C7-N8-C9 -163°, 2.05
- 5: C1-O2-C3-O4 -1°; O2-C3-C5-S6 162°; C3-C5-S6-C7 70°; C5-S6-C7-N8 58°; S6-C7-N8-C9 -171°, 2.57

C#CC[Si](C)(C)c1cnc([N+](=O)[O-])c(S(N)(=O)=O)c1

- 1: C2-C3-Si4-C5 -62°; C3-Si4-C7-C8 104°; N9-C10-N11-O12 127°; C10-C14-S15-N16 81°; C14-S15-N16-H30 140°; hydrogen bond N16-H···O12 2.26 Å, 0.00
- 2: C2-C3-Si4-C5 -56°; C3-Si4-C7-C8 -69°; N9-C10-N11-O12 -51°; C10-C14-S15-N16 81°; C14-S15-N16-H30 -88°; hydrogen bond N16-H···O13 2.25 Å, 0.33
- 3: C2-C3-Si4-C5 61°; C3-Si4-C7-C8 78°; N9-C10-N11-O12 127°; C10-C14-S15-N16 80°; C14-S15-N16-H30 141°; hydrogen bond N16-H···O12 2.25 Å, 0.34
- 4: C2-C3-Si4-C5 -179°; C3-Si4-C7-C8 -72°; N9-C10-N11-O12 52°; C10-C14-S15-N16 -81°; C14-S15-N16-H30 87°; hydrogen bond N16-H···O13 2.25 Å, 0.35
- 5: C2-C3-Si4-C5 61°; C3-Si4-C7-C8 97°; N9-C10-N11-O12 126°; C10-C14-S15-N16 80°; C14-S15-N16-H30 140°; hydrogen bond N16-H···O12 2.26 Å, 0.81

N=C(C=O)CC(N)=O

- 1: N1-C2-C3-O4 -175°; N1-C2-C5-C6 95°; C2-C5-C6-N7 82°; C5-C6-N7-H13 -173°; hydrogen bond N7-H···O4 2.20 Å, 0.00
- 2: N1-C2-C3-O4 179°; N1-C2-C5-C6 -27°; C2-C5-C6-N7 -129°; C5-C6-N7-H13 -179°; hydrogen bond N1-H···O8 2.08 Å, 0.54
- 3: N1-C2-C3-O4 3°; N1-C2-C5-C6 -113°; C2-C5-C6-N7 139°; C5-C6-N7-H13 -177°, 2.72